## Enthalpies of isomers of C10H13N3OS (calculated, gas phase, 298.15 K, ±1 kJ/mol)

isomer	enthalpy above the lowest of these (kJ/mol)
Oc1ncccc1/C=N/[C@H]1CCNCS1	0
Oc1ncccc1/C=N\[C@H]1CCNCS1	30